Bonds broken and formed, calculated (gas phase, 298.15 K, bond dissociation enthalpies in kJ/mol, ±2 kJ/mol):

O=[N+]([O-])c1cc(S)no1 + O → O=[N+]([O-])c1cc(O)no1 + S
Broken: C-S in O=[N+]([O-])c1cc(S)no1 387.2, O-H in O 496.4
Formed: C-O in O=[N+]([O-])c1cc(O)no1 495.1, S-H in S 380.5
ΔH = 883.6 - 875.6 = 8.0 kJ/mol

Oc1cc(C2CC2)no1 + ClCl → Oc1cc(C2CC2Cl)no1 + Cl
Broken: C-H in Oc1cc(C2CC2)no1 462.9, Cl-Cl in ClCl 242.0
Formed: C-Cl in Oc1cc(C2CC2Cl)no1 391.5, H-Cl in Cl 431.1
ΔH = 704.9 - 822.6 = -117.7 kJ/mol

Oc1cc(F)no1 + CCl → CF + Oc1cc(Cl)no1
Broken: F-C in Oc1cc(F)no1 533.0, C-Cl in CCl 349.7
Formed: F-C in CF 461.5, C-Cl in Oc1cc(Cl)no1 408.0
ΔH = 882.7 - 869.5 = 13.2 kJ/mol